Reaction enthalpies from bond strengths, computed (gas phase, 298.15 K, bond dissociation enthalpies in kJ/mol, ±1.9 kJ/mol):

CC#CC1=CC1N + hydrogen chloride, Cl -> NC1C=C1C#CCCl + hydrogen, [H][H]
Broken: C-H in CC#CC1=CC1N 367, Cl-H in hydrogen chloride, Cl 431
Formed: C-Cl in NC1C=C1C#CCCl 276, H-H in hydrogen, [H][H] 435
ΔH = 798 - 711 = 87 kJ/mol